One bond to hydrogen stretched or pressed, computed positions (Å) and forces (eV/Å, ±0.009). Atoms in the order of the SMILES, hydrogens last

| molecule | bond | relaxed length (Å) | length (Å) | force on H, away from its neighbour (eV/Å) | energy above the relaxed shape (eV) |
| --- | --- | --- | --- | --- | --- |
| C[S@@](=O)[C@H]1CCC=C[C@@H]1CCO | C1–H15 | 1.086 | 0.999 | 3.817 | 0.153 |

C[S@@](=O)[C@H]1CCC=C[C@@H]1CCO

atom x y z Fx Fy Fz
C1 2.086 -1.366 2.116 -1.370 2.413 2.316
S2 0.349 -1.082 1.770 -0.010 0.054 0.072
O3 -0.034 0.054 2.661 -0.022 -0.020 -0.024
C4 0.540 -0.473 0.060 0.016 0.024 -0.001
C5 0.708 -1.685 -0.851 0.003 0.004 -0.004
C6 0.884 -1.241 -2.299 0.010 0.000 0.010
C7 -0.185 -0.263 -2.686 0.001 0.015 0.022
C8 -0.909 0.405 -1.786 0.003 -0.012 -0.024
C9 -0.707 0.342 -0.297 -0.007 0.004 -0.003
C10 -0.659 1.769 0.285 -0.028 -0.012 0.026
C11 -2.008 2.217 0.823 0.005 -0.019 0.016
O12 -2.500 1.347 1.825 -0.004 0.022 -0.019
H13 2.140 -1.750 3.131 -0.024 0.061 0.032
H14 2.603 -0.412 2.047 -0.025 0.033 0.050
H15 2.464 -2.035 1.477 1.433 -2.548 -2.454
H16 1.428 0.166 0.024 -0.008 -0.006 -0.002
H17 -0.187 -2.306 -0.772 -0.008 -0.004 0.002
H18 1.556 -2.297 -0.543 0.017 -0.009 0.008
H19 1.873 -0.794 -2.438 -0.012 -0.002 -0.004
H20 0.846 -2.110 -2.956 0.001 -0.005 0.001
H21 -0.375 -0.110 -3.741 -0.001 0.000 -0.006
H22 -1.686 1.081 -2.125 0.003 0.002 0.006
H23 -1.577 -0.157 0.148 0.002 -0.004 0.002
H24 0.060 1.810 1.102 0.007 0.003 0.003
H25 -0.321 2.470 -0.482 0.006 0.014 -0.022
H26 -2.757 2.226 0.028 -0.007 0.003 -0.007
H27 -1.922 3.238 1.205 0.003 0.003 0.001
H28 -1.745 1.008 2.326 0.015 -0.009 0.001